Imine formation with methylamine with CN by substituent (computed, gas phase, 298.15 K, ±0.4 kcal/mol)

substituent	molecule	product	reaction enthalpy (kcal/mol)
bromo	NCC(=O)CBr	CN=C(CN)CBr + O	-1.6
ethyl	CCCC(=O)CN	CCCC(CN)=NC + O	0.5
fluoro	NCC(=O)CF	CN=C(CN)CF + O	-0.1
carboxy	NCC(=O)CC(=O)O	CN=C(CN)CC(=O)O + O	-1.3
H	CC(=O)CN	CN=C(C)CN + O	-0.3